## Tautomeric equilibria (computed, isolated molecules, 298.15 K, ±0.011 to 0.02 eV)

tautomer A: tautomer B | ΔH (A to B) (eV) | ΔG (A to B) (eV)
CP(C)C=NO: CP(C)CN=O | 0.556 | 0.553
Cc1ccc(C=NO)cc1: C=c1ccc(=CNO)cc1 | 1.435 | 1.460
Cc1ccc(C=NO)cc1: Cc1ccc(CN=O)cc1 | 0.789 | 0.772
N#CC=NO: N#CCN=O | 0.675 | 0.641
N#CCC=NO: N#CCCN=O | 0.633 | 0.629
N#Cc1ccc(C=NO)cc1: N#Cc1ccc(CN=O)cc1 | 0.803 | 0.783
NCC=NO: NCCN=O | 0.644 | 0.635
O=C(O)CC=NO: ON=CC=C(O)O | 0.564 | 0.608
O=C(O)CC=NO: O=NCC=C(O)O | 1.620 | 1.662
O=C(O)CC=NO: O=NCCC(=O)O | 0.621 | 0.636
O=C(O)CC=NO: O=C(O)C=CNO | 0.287 | 0.324
O=[N+]([O-])c1ccc(C=NO)cc1: O=NCc1ccc([N+](=O)[O-])cc1 | 0.803 | 0.785